Calculated positions (Å), displacements from the relaxed shape (Å), forces (eV/Å, ±0.009) and work on the way back, half of force times distance (eV), a distorted molecule. Atoms in the order of the SMILES, hydrogens last

CS/C=C(\C)C(C)C

| atom | x (Å) | y (Å) | z (Å) | dx (Å) | dy (Å) | dz (Å) | Fx (eV/Å) | Fy (eV/Å) | Fz (eV/Å) | work (eV) |
| --- | --- | --- | --- | --- | --- | --- | --- | --- | --- | --- |
| C1 | 0.041 | 3.543 | -1.104 | 0.000 | 0.000 | 0.000 | 0.350 | 0.667 | 3.328 | 0.000 |
| S2 | -1.058 | 2.122 | -1.244 | 0.000 | 0.000 | 0.000 | 0.114 | 0.122 | 0.092 | 0.000 |
| C3 | -0.139 | 0.965 | -0.301 | 0.000 | 0.000 | 0.000 | -0.007 | -0.044 | -0.013 | 0.000 |
| C4 | -0.253 | -0.365 | -0.425 | 0.000 | 0.000 | 0.000 | -0.027 | 0.002 | -0.021 | 0.000 |
| C5 | -1.160 | -0.983 | -1.450 | 0.000 | 0.000 | 0.000 | -0.002 | 0.026 | 0.002 | 0.000 |
| C6 | 0.483 | -1.325 | 0.479 | 0.000 | 0.000 | 0.000 | 0.006 | -0.020 | 0.033 | 0.000 |
| C7 | 1.504 | -0.672 | 1.398 | 0.000 | 0.000 | 0.000 | 0.020 | -0.004 | -0.028 | 0.000 |
| C8 | -0.509 | -2.151 | 1.304 | 0.000 | 0.000 | 0.000 | 0.004 | 0.027 | -0.013 | 0.000 |
| H9 | 0.995 | 3.344 | -1.586 | 0.000 | 0.000 | 0.000 | 0.043 | 0.032 | 0.210 | 0.000 |
| H10 | 0.229 | 3.854 | 0.150 | 0.032 | 0.051 | 0.209 | -0.502 | -0.869 | -3.791 | 0.426 |
| H11 | -0.450 | 4.374 | -1.605 | 0.000 | 0.000 | 0.000 | 0.012 | 0.057 | 0.181 | 0.000 |
| H12 | 0.506 | 1.406 | 0.448 | 0.000 | 0.000 | 0.000 | -0.001 | 0.036 | 0.007 | 0.000 |
| H13 | -1.289 | -0.321 | -2.306 | 0.000 | 0.000 | 0.000 | 0.003 | -0.009 | 0.002 | 0.000 |
| H14 | -2.150 | -1.183 | -1.037 | 0.000 | 0.000 | 0.000 | 0.004 | -0.002 | 0.001 | 0.000 |
| H15 | -0.754 | -1.933 | -1.800 | 0.000 | 0.000 | 0.000 | 0.008 | -0.016 | -0.007 | 0.000 |
| H16 | 1.018 | -2.020 | -0.180 | 0.000 | 0.000 | 0.000 | -0.005 | 0.010 | 0.003 | 0.000 |
| H17 | 1.018 | -0.008 | 2.114 | 0.000 | 0.000 | 0.000 | -0.002 | 0.005 | 0.008 | 0.000 |
| H18 | 2.035 | -1.436 | 1.965 | 0.000 | 0.000 | 0.000 | -0.003 | 0.005 | -0.008 | 0.000 |
| H19 | 2.238 | -0.093 | 0.838 | 0.000 | 0.000 | 0.000 | -0.011 | -0.010 | 0.016 | 0.000 |
| H20 | 0.018 | -2.887 | 1.910 | 0.000 | 0.000 | 0.000 | -0.001 | -0.002 | 0.002 | 0.000 |
| H21 | -1.072 | -1.497 | 1.972 | 0.000 | 0.000 | 0.000 | 0.004 | -0.006 | -0.001 | 0.000 |
| H22 | -1.219 | -2.680 | 0.671 | 0.000 | 0.000 | 0.000 | -0.007 | -0.009 | -0.004 | 0.000 |

Sum of the work: 0.426 eV. Energy above the relaxed shape: 0.526 eV